# Effects of one substituent (calculated, isolated molecules, 298.15 K, ±0.5 kcal/mol)

## Bond dissociation enthalpy

{"substituent": "fluoro", "molecule": "NC(CF)CC=O", "product": "NC([CH]F)CC=O + [H]", "bond_dissociation_enthalpy_kcal_per_mol": 100.3}
{"substituent": "nitro", "molecule": "NC(CC=O)C[N+](=O)[O-]", "product": "NC([CH][N+](=O)[O-])CC=O + [H]", "bond_dissociation_enthalpy_kcal_per_mol": 97.4}
{"substituent": "dimethylamino", "molecule": "CN(C)CC(N)CC=O", "product": "CN(C)[CH]C(N)CC=O + [H]", "bond_dissociation_enthalpy_kcal_per_mol": 93.4}
{"substituent": "vinyl", "molecule": "C=CCC(N)CC=O", "product": "C=C[CH]C(N)CC=O + [H]", "bond_dissociation_enthalpy_kcal_per_mol": 85.4}
{"substituent": "trifluoromethyl", "molecule": "NC(CC=O)CC(F)(F)F", "product": "NC([CH]C(F)(F)F)CC=O + [H]", "bond_dissociation_enthalpy_kcal_per_mol": 102.6}

## Deprotonation enthalpy

{"substituent": "oxiranyl", "molecule": "Cc1ccc(CC(=O)NCC2CO2)cc1", "product": "Cc1ccc([CH-]C(=O)NCC2CO2)cc1", "deprotonation_enthalpy_kcal_per_mol": 360.4}
{"substituent": "carbamoyl", "molecule": "Cc1ccc(CC(=O)NCC(N)=O)cc1", "product": "Cc1ccc([CH-]C(=O)NCC(N)=O)cc1", "deprotonation_enthalpy_kcal_per_mol": 352.7}
{"substituent": "H", "molecule": "CNC(=O)Cc1ccc(C)cc1", "product": "CNC(=O)[CH-]c1ccc(C)cc1", "deprotonation_enthalpy_kcal_per_mol": 362.9}
{"substituent": "cyanomethyl", "molecule": "Cc1ccc(CC(=O)NCCC#N)cc1", "product": "Cc1ccc([CH-]C(=O)NCCC#N)cc1", "deprotonation_enthalpy_kcal_per_mol": 356.8}
{"substituent": "hydroxymethyl", "molecule": "Cc1ccc(CC(=O)NCCO)cc1", "product": "Cc1ccc([CH-]C(=O)NCCO)cc1", "deprotonation_enthalpy_kcal_per_mol": 354.4}

## Proton affinity

{"substituent": "acetoxy", "molecule": "COC(=O)CC(=O)OC(C)=O", "product": "COC(=[OH+])CC(=O)OC(C)=O", "proton_affinity_kcal_per_mol": 205.6}
{"substituent": "isopropenyl", "molecule": "C=C(C)C(=O)CC(=O)OC", "product": "C=C(C)C(=O)CC(=[OH+])OC", "proton_affinity_kcal_per_mol": 212.6}
{"substituent": "tert-butyl", "molecule": "COC(=O)CC(=O)C(C)(C)C", "product": "COC(=[OH+])CC(=O)C(C)(C)C", "proton_affinity_kcal_per_mol": 213.0}
{"substituent": "H", "molecule": "COC(=O)CC=O", "product": "COC(=[OH+])CC=O", "proton_affinity_kcal_per_mol": 203.1}
{"substituent": "mercapto", "molecule": "COC(=O)CC(=O)S", "product": "COC(=[OH+])CC(=O)S", "proton_affinity_kcal_per_mol": 205.7}